Conformers (computed, gas phase, atoms numbered as in the SMILES, hydrogens last, from a machine-learned potential, ±0.1 kcal/mol)

FC(F)(F)[SiH2]Cc1ccc(C(F)(F)F)cc1:

conformer  shape                                                                        ΔE (kcal/mol)
1          F1-C2-Si5-C6 180°; C2-Si5-C6-C7 -180°; Si5-C6-C7-C8 89°; C9-C10-C11-F12 90°  0.00
2          F1-C2-Si5-C6 -72°; C2-Si5-C6-C7 63°; Si5-C6-C7-C8 84°; C9-C10-C11-F12 -154°  0.17
3          F1-C2-Si5-C6 -72°; C2-Si5-C6-C7 65°; Si5-C6-C7-C8 87°; C9-C10-C11-F12 98°    0.20

FC(F)(F)c1ccc([SiH2]CCCl)cc1:

conformer  shape                                                                              ΔE (kcal/mol)
1          F1-C2-C5-C6 153°; C7-C8-Si9-C10 90°; C8-Si9-C10-C11 -45°; Si9-C10-C11-Cl12 -60°    0.00
2          F1-C2-C5-C6 -31°; C7-C8-Si9-C10 70°; C8-Si9-C10-C11 59°; Si9-C10-C11-Cl12 180°     0.45
3          F1-C2-C5-C6 44°; C7-C8-Si9-C10 93°; C8-Si9-C10-C11 180°; Si9-C10-C11-Cl12 -180°    0.86
4          F1-C2-C5-C6 -32°; C7-C8-Si9-C10 70°; C8-Si9-C10-C11 88°; Si9-C10-C11-Cl12 -58°     1.20
5          F1-C2-C5-C6 -149°; C7-C8-Si9-C10 83°; C8-Si9-C10-C11 -163°; Si9-C10-C11-Cl12 -58°  1.22

FC(F)(F)c1ccc([SiH2]CCl)cc1:

conformer  shape                                                       ΔE (kcal/mol)
1          F1-C2-C5-C6 90°; C7-C8-Si9-C10 78°; C8-Si9-C10-Cl11 -64°    0.00
2          F1-C2-C5-C6 -165°; C7-C8-Si9-C10 -80°; C8-Si9-C10-Cl11 62°  0.01
3          F1-C2-C5-C6 -152°; C7-C8-Si9-C10 89°; C8-Si9-C10-Cl11 180°  0.35

FC(F)C[SiH2]Br:

conformer  shape                                  ΔE (kcal/mol)
1          F1-C2-C4-Si5 58°; C2-C4-Si5-Br6 57°    0.00
2          F1-C2-C4-Si5 59°; C2-C4-Si5-Br6 -180°  0.50
3          F1-C2-C4-Si5 53°; C2-C4-Si5-Br6 -86°   1.30

FC(F)C[SiH2][C@@H]1CO1:

conformer  shape                                                      ΔE (kcal/mol)
1          F1-C2-C4-Si5 65°; C2-C4-Si5-C6 73°; C4-Si5-C6-C7 127°      0.00
2          F1-C2-C4-Si5 -63°; C2-C4-Si5-C6 -67°; C4-Si5-C6-C7 123°    0.04
3          F1-C2-C4-Si5 57°; C2-C4-Si5-C6 -96°; C4-Si5-C6-C7 23°      0.13
4          F1-C2-C4-Si5 -175°; C2-C4-Si5-C6 -164°; C4-Si5-C6-C7 128°  0.35
5          F1-C2-C4-Si5 70°; C2-C4-Si5-C6 -40°; C4-Si5-C6-C7 141°     0.89

FC(F)C[SiH2]c1ccco1:

conformer  shape                                                      ΔE (kcal/mol)
1          F1-C2-C4-Si5 176°; C2-C4-Si5-C6 47°; C4-Si5-C6-C7 -122°    0.00
2          F1-C2-C4-Si5 -60°; C2-C4-Si5-C6 -55°; C4-Si5-C6-C7 -120°   0.26
3          F1-C2-C4-Si5 -57°; C2-C4-Si5-C6 -167°; C4-Si5-C6-C7 -125°  0.42
4          F1-C2-C4-Si5 -63°; C2-C4-Si5-C6 -79°; C4-Si5-C6-C7 125°    1.08